Deprotonation enthalpies, calculated (gas phase, 298.15 K, ±0.5 kcal/mol)

**CC(=O)N(O)c1cc2ccncc2cc1C(C)C**

ion formed,atom,deprotonation enthalpy (kcal/mol)
CC(=O)N([O-])c1cc2ccncc2cc1C(C)C,O,341.2
[CH2-]C(=O)N(O)c1cc2ccncc2cc1C(C)C,C,354.1

**CC(=O)OOC(=O)CCO**

ion formed,atom,deprotonation enthalpy (kcal/mol)
CC(=O)OOC(=O)CC[O-],O,359.5

**CC=CCC(=O)O**

ion formed,atom,deprotonation enthalpy (kcal/mol)
CC=CCC(=O)[O-],O,344.3
CC=C[CH-]C(=O)O,C,356.0